Calculated proton affinities of C1=CCN(C2CC2)C=C1 (isolated molecules, 298.15 K, machine-learned potential, ±2 kJ/mol)

ion formed: atom; proton affinity (kJ/mol)
C1=CC[NH+](C2CC2)C=C1: N; 920